Bond lengths and angles, computed (gas phase, atoms numbered as in the SMILES, hydrogens last)

COc1ccc(C(=O)C#N)[nH]1:

bond: length (Å)
C1-O2: 1.424
O2-C3: 1.333
C3:C4: 1.390
C4:C5: 1.408
C5:C6: 1.386
C6-C7: 1.429
C7=O8: 1.219
C7-C9: 1.478
C9#N10: 1.157
C6:N11: 1.379
N11:C3: 1.348
C1-H12: 1.083
C1-H13: 1.089
C1-H14: 1.089
C4-H15: 1.074
C5-H16: 1.077
N11-H17: 1.005

angle: value (degrees)
C1-O2-C3: 114.3
O2-C3-C4: 132.5
O2-C3-N11: 118.0
C4-C3-N11: 109.4
C3-C4-C5: 106.2
C4-C5-C6: 107.8
C5-C6-C7: 132.0
C5-C6-N11: 107.7
C7-C6-N11: 120.3
C6-C7-O8: 124.9
C6-C7-C9: 114.7
O8-C7-C9: 120.5
C7-C9-N10: 179.7
C6-N11-C3: 108.9

C=COC(=O)c1cc([C@@H](C)N(C)C(F)(F)F)nnn1:

bond: length (Å)
C1=C2: 1.324
C2-O3: 1.386
O3-C4: 1.337
C4=O5: 1.203
C4-C6: 1.499
C6:C7: 1.377
C7:C8: 1.387
C8-C9: 1.517
C9-C10: 1.525
C9-N11: 1.470
N11-C12: 1.462
N11-C13: 1.402
C13-F14: 1.335
C13-F15: 1.333
C13-F16: 1.352
C8:N17: 1.334
N17:N18: 1.328
N18:N19: 1.314
N19:C6: 1.339
C1-H20: 1.079
C1-H21: 1.077
C2-H22: 1.078
C7-H23: 1.079
C9-H24: 1.093
C10-H25: 1.087
C10-H26: 1.088
C10-H27: 1.086
C12-H28: 1.087
C12-H29: 1.086
C12-H30: 1.092

angle: value (degrees)
C1-C2-O3: 118.8
C2-O3-C4: 116.9
O3-C4-O5: 125.7
O3-C4-C6: 112.2
O5-C4-C6: 122.1
C4-C6-C7: 118.9
C4-C6-N19: 118.5
C7-C6-N19: 122.6
C6-C7-C8: 115.2
C7-C8-C9: 122.7
C7-C8-N17: 120.9
C9-C8-N17: 116.3
C8-C9-C10: 113.0
C8-C9-N11: 110.6

N#C[C@@H]1CC[C@@H](CC(=O)O)C1=O:

bond: length (Å)
N1#C2: 1.156
C2-C3: 1.455
C3-C4: 1.534
C4-C5: 1.533
C5-C6: 1.530
C6-C7: 1.517
C7-C8: 1.504
C8=O9: 1.205
C8-O10: 1.342
C6-C11: 1.526
C11=O12: 1.200
C11-C3: 1.537
C3-H13: 1.093
C4-H14: 1.091
C4-H15: 1.086
C5-H16: 1.089
C5-H17: 1.088
C6-H18: 1.095
C7-H19: 1.091
C7-H20: 1.090
O10-H21: 0.966

angle: value (degrees)
N1-C2-C3: 178.0
C2-C3-C4: 115.1
C2-C3-C11: 113.5
C4-C3-C11: 103.7
C3-C4-C5: 103.3
C4-C5-C6: 104.1
C5-C6-C7: 117.4
C5-C6-C11: 105.0
C7-C6-C11: 111.7
C6-C7-C8: 112.0
C7-C8-O9: 125.3
C7-C8-O10: 111.8
O9-C8-O10: 122.9
C6-C11-O12: 125.7